**Effects of one substituent, calculated (isolated molecules, 298.15 K, from a machine-learned potential, ±0.02 eV)**

Bond dissociation enthalpy:

substituent,molecule,product,bond dissociation enthalpy (eV)
mercapto,O=C(OCc1ccccc1)C(O)S,[O]C(S)C(=O)OCc1ccccc1 + [H],4.601
hydroxy,O=C(OCc1ccccc1)C(O)O,[O]C(O)C(=O)OCc1ccccc1 + [H],4.620
acetyl,CC(=O)C(O)C(=O)OCc1ccccc1,CC(=O)C([O])C(=O)OCc1ccccc1 + [H],4.716
tert-butyl,CC(C)(C)C(O)C(=O)OCc1ccccc1,CC(C)(C)C([O])C(=O)OCc1ccccc1 + [H],4.728
acetamido,CC(=O)NC(O)C(=O)OCc1ccccc1,CC(=O)NC([O])C(=O)OCc1ccccc1 + [H],4.732
H,O=C(CO)OCc1ccccc1,[O]CC(=O)OCc1ccccc1 + [H],4.757
ethyl,CCC(O)C(=O)OCc1ccccc1,CCC([O])C(=O)OCc1ccccc1 + [H],4.773
isopropyl,CC(C)C(O)C(=O)OCc1ccccc1,CC(C)C([O])C(=O)OCc1ccccc1 + [H],4.780
methyl,CC(O)C(=O)OCc1ccccc1,CC([O])C(=O)OCc1ccccc1 + [H],4.781
formyl,O=CC(O)C(=O)OCc1ccccc1,[O]C(C=O)C(=O)OCc1ccccc1 + [H],4.784
phenyl,O=C(OCc1ccccc1)C(O)c1ccccc1,[O]C(C(=O)OCc1ccccc1)c1ccccc1 + [H],4.789
carbamoyl,NC(=O)C(O)C(=O)OCc1ccccc1,NC(=O)C([O])C(=O)OCc1ccccc1 + [H],4.795
chloro,O=C(OCc1ccccc1)C(O)Cl,[O]C(Cl)C(=O)OCc1ccccc1 + [H],4.800
nitro,O=C(OCc1ccccc1)C(O)[N+](=O)[O-],[O]C(C(=O)OCc1ccccc1)[N+](=O)[O-] + [H],4.818
hydroxymethyl,O=C(OCc1ccccc1)C(O)CO,[O]C(CO)C(=O)OCc1ccccc1 + [H],4.830
ethynyl,C#CC(O)C(=O)OCc1ccccc1,C#CC([O])C(=O)OCc1ccccc1 + [H],4.832
dimethylamino,CN(C)C(O)C(=O)OCc1ccccc1,CN(C)C([O])C(=O)OCc1ccccc1 + [H],4.851
cyano,N#CC(O)C(=O)OCc1ccccc1,N#CC([O])C(=O)OCc1ccccc1 + [H],4.864
methoxycarbonyl,COC(=O)C(O)C(=O)OCc1ccccc1,COC(=O)C([O])C(=O)OCc1ccccc1 + [H],4.864
trifluoromethyl,O=C(OCc1ccccc1)C(O)C(F)(F)F,[O]C(C(=O)OCc1ccccc1)C(F)(F)F + [H],4.905

Proton affinity:

substituent,molecule,product,proton affinity (eV)
mercapto,O=CN(CS)CCCl,[OH+]=CN(CS)CCCl,8.999
formyl,O=CCN(C=O)CCCl,O=CCN(C=[OH+])CCCl,9.057
H,CN(C=O)CCCl,CN(C=[OH+])CCCl,9.153
acetoxy,CC(=O)OCN(C=O)CCCl,CC(=O)OCN(C=[OH+])CCCl,9.166
4-fluorophenyl,O=CN(CCCl)Cc1ccc(F)cc1,[OH+]=CN(CCCl)Cc1ccc(F)cc1,9.181
tert-butyl,CC(C)(C)CN(C=O)CCCl,CC(C)(C)CN(C=[OH+])CCCl,9.285
methoxymethyl,COCCN(C=O)CCCl,COCCN(C=[OH+])CCCl,9.337
amino,NCN(C=O)CCCl,NCN(C=[OH+])CCCl,9.411
aminomethyl,NCCN(C=O)CCCl,NCCN(C=[OH+])CCCl,9.415